# Reaction enthalpies from bond strengths, calculated (gas phase, 298.15 K, bond dissociation enthalpies in kcal/mol, ±0.5 kcal/mol)

Nc1cscc1C=O + methane (C) -> Cc1cscc1N + formaldehyde (C=O); broken C-C in Nc1cscc1C=O 105.5, C-H in methane (C) 104.7; formed C-C in Cc1cscc1N 106.8, C-H in formaldehyde (C=O) 88.1; ΔH 210.2 - 194.9 = 15.3 kcal/mol